Calculated positions (Å) and forces (meV/Å, ±9), one bond to hydrogen stretched or pressed. Atoms in the order of the SMILES, hydrogens last

molecule                    bond     relaxed length (Å)  length (Å)  force on H, away from its neighbour (meV/Å)  energy above the relaxed shape (meV)
COCc1cc([Si](C)(C)C)[nH]n1  C10–H26  1.091               1.309       -3951                                        528

COCc1cc([Si](C)(C)C)[nH]n1:

atom x y z Fx Fy Fz
C1 -2.894 2.946 0.744 -11 9 17
O2 -3.468 1.920 -0.038 -2 19 -3
C3 -3.345 0.652 0.576 2 -10 -2
C4 -1.928 0.181 0.660 12 3 10
C5 -1.022 -0.067 -0.391 35 -14 23
C6 0.162 -0.466 0.210 -26 6 -21
Si7 1.802 -0.945 -0.542 -119 144 -112
C8 2.348 -2.571 0.194 67 30 17
C9 1.541 -1.092 -2.379 10 -25 5
C10 3.064 0.375 -0.159 -985 2990 -1311
N11 -0.110 -0.429 1.544 19 -14 35
N12 -1.358 -0.039 1.843 -16 2 -14
H13 -1.815 2.812 0.856 0 -8 -3
H14 -3.346 2.975 1.740 5 2 -13
H15 -3.090 3.883 0.231 3 -10 -1
H16 -3.766 0.668 1.586 0 4 3
H17 -3.934 -0.025 -0.039 -4 -6 -1
H18 -1.207 0.036 -1.447 -3 0 -6
H19 2.473 -2.498 1.276 0 -9 6
H20 1.620 -3.357 -0.005 -17 2 -10
H21 3.307 -2.883 -0.224 -8 -2 4
H22 2.472 -1.367 -2.879 -5 6 2
H23 0.798 -1.854 -2.612 -2 -6 1
H24 1.201 -0.147 -2.805 6 7 11
H25 4.038 0.119 -0.581 -27 174 -79
H26 2.698 1.529 -0.656 1119 -3478 1504
H27 3.193 0.504 0.917 -43 180 -48
H28 0.507 -0.666 2.300 -12 5 -14